# Enthalpies of homolysis of COc1ccccc1C, computed (gas phase, 298.15 K, ±0.5 kcal/mol)

| bond | radicals formed | enthalpy of homolysis (kcal/mol) |
| --- | --- | --- |
| C-H | COc1cc[c]cc1C + [H] | 113.4 |
| C-H | COc1c[c]ccc1C + [H] | 112.6 |
| C-H | COc1ccc[c]c1C + [H] | 112.5 |
| C-H | COc1[c]cccc1C + [H] | 112.3 |
| C-C | COc1[c]cccc1 + [CH3] | 103.5 |
| C-O | C[O] + Cc1[c]cccc1 | 102.0 |
| C-H | [CH2]Oc1ccccc1C + [H] | 97.6 |
| C-H | [CH2]c1ccccc1OC + [H] | 89.6 |
| C-O | [CH3] + Cc1ccccc1[O] | 63.2 |